Effects of one substituent, computed (isolated molecules, 298.15 K, from a machine-learned potential, ±0.02 eV):

Bond dissociation enthalpy

substituent: molecule, product, bond dissociation enthalpy (eV)
fluoro: COCCC(F)N=O, COCC[C](F)N=O + [H], 3.112
trimethylsilyl: COCCC(N=O)[Si](C)(C)C, COCC[C](N=O)[Si](C)(C)C + [H], 2.994
4-(trifluoromethyl)phenyl: COCCC(N=O)c1ccc(C(F)(F)F)cc1, COCC[C](N=O)c1ccc(C(F)(F)F)cc1 + [H], 2.912
methyl: COCCC(C)N=O, COCC[C](C)N=O + [H], 2.921
methylthio: COCCC(N=O)SC, COCC[C](N=O)SC + [H], 2.976

Proton affinity

substituent: molecule, product, proton affinity (eV)
H: COCOc1ccccc1, COC[OH+]c1ccccc1, 8.276
aminomethyl: COCOc1cccc(CN)c1, COC[OH+]c1cccc(CN)c1, 8.504
cyclopropyl: COCOc1cccc(C2CC2)c1, COC[OH+]c1cccc(C2CC2)c1, 8.438
acetoxy: COCOc1cccc(OC(C)=O)c1, COC[OH+]c1cccc(OC(C)=O)c1, 8.293
bromo: COCOc1cccc(Br)c1, COC[OH+]c1cccc(Br)c1, 8.124